# Torsional energies, calculated (isolated molecules, the rest relaxed at each angle, atoms numbered as in the SMILES, hydrogens last, ±0.004 eV)

## C#CC[C@@H]1C=CC=CC1=O

{"c2_c3_c4_c5_angle_degrees": -150, "relative_energy_ev": 0.174}
{"c2_c3_c4_c5_angle_degrees": -120, "relative_energy_ev": 0.164}
{"c2_c3_c4_c5_angle_degrees": -90, "relative_energy_ev": 0.079}
{"c2_c3_c4_c5_angle_degrees": -60, "relative_energy_ev": 0.000}
{"c2_c3_c4_c5_angle_degrees": -30, "relative_energy_ev": 0.078}
{"c2_c3_c4_c5_angle_degrees": 0, "relative_energy_ev": 0.172}
{"c2_c3_c4_c5_angle_degrees": 30, "relative_energy_ev": 0.110}
{"c2_c3_c4_c5_angle_degrees": 60, "relative_energy_ev": 0.027}
{"c2_c3_c4_c5_angle_degrees": 90, "relative_energy_ev": 0.130}
{"c2_c3_c4_c5_angle_degrees": 120, "relative_energy_ev": 0.292}
{"c2_c3_c4_c5_angle_degrees": 150, "relative_energy_ev": 0.233}
{"c2_c3_c4_c5_angle_degrees": 180, "relative_energy_ev": 0.125}

## C=C(C)C1=CC(=O)OC1=O

{"c1_c2_c4_c5_angle_degrees": -150, "relative_energy_ev": 0.055}
{"c1_c2_c4_c5_angle_degrees": -120, "relative_energy_ev": 0.190}
{"c1_c2_c4_c5_angle_degrees": -90, "relative_energy_ev": 0.217}
{"c1_c2_c4_c5_angle_degrees": -60, "relative_energy_ev": 0.136}
{"c1_c2_c4_c5_angle_degrees": -30, "relative_energy_ev": 0.111}
{"c1_c2_c4_c5_angle_degrees": 0, "relative_energy_ev": 0.136}
{"c1_c2_c4_c5_angle_degrees": 30, "relative_energy_ev": 0.111}
{"c1_c2_c4_c5_angle_degrees": 60, "relative_energy_ev": 0.136}
{"c1_c2_c4_c5_angle_degrees": 90, "relative_energy_ev": 0.217}
{"c1_c2_c4_c5_angle_degrees": 120, "relative_energy_ev": 0.190}
{"c1_c2_c4_c5_angle_degrees": 150, "relative_energy_ev": 0.055}
{"c1_c2_c4_c5_angle_degrees": 180, "relative_energy_ev": 0.000}